## Calculated conformers of COCCOC(=O)/C=C/[S@@](C)=O (gas phase, atoms numbered as in the SMILES, hydrogens last, ±0.004 eV)

conformer: shape | energy above the lowest (eV)
- 1: C1-O2-C3-C4 -176°; O2-C3-C4-O5 67°; C3-C4-O5-C6 81°; C4-O5-C6-O7 1°; O5-C6-C8-C9 -179° | 0.000
- 2: C1-O2-C3-C4 176°; O2-C3-C4-O5 -71°; C3-C4-O5-C6 178°; C4-O5-C6-O7 1°; O5-C6-C8-C9 -180° | 0.003
- 3: C1-O2-C3-C4 -75°; O2-C3-C4-O5 -62°; C3-C4-O5-C6 99°; C4-O5-C6-O7 6°; O5-C6-C8-C9 180° | 0.008
- 4: C1-O2-C3-C4 -179°; O2-C3-C4-O5 66°; C3-C4-O5-C6 81°; C4-O5-C6-O7 1°; O5-C6-C8-C9 5° | 0.016
- 5: C1-O2-C3-C4 178°; O2-C3-C4-O5 -177°; C3-C4-O5-C6 -85°; C4-O5-C6-O7 0°; O5-C6-C8-C9 180° | 0.019